Calculated electron affinities of radicals (isolated molecules, 298.15 K, ±2 kJ/mol)

{"radical": "CC(C)(C)[C](N)C(=O)NCC1CO1", "anion": "CC(C)(C)[C-](N)C(=O)NCC1CO1", "electron_affinity_kj_per_mol": 114}
{"radical": "CC(=O)O[N]Cc1ccccc1", "anion": "CC(=O)O[N-]Cc1ccccc1", "electron_affinity_kj_per_mol": 145}
{"radical": "CS(=O)(=O)N1CCC([NH])C1", "anion": "CS(=O)(=O)N1CCC([NH-])C1", "electron_affinity_kj_per_mol": 148}
{"radical": "CSc1cccc(C(=O)O[CH]C#N)c1", "anion": "CSc1cccc(C(=O)O[CH-]C#N)c1", "electron_affinity_kj_per_mol": 186}
{"radical": "CC(=O)C1CC[CH]C1=O", "anion": "CC(=O)C1CC[CH-]C1=O", "electron_affinity_kj_per_mol": 197}
{"radical": "[CH2]C(=O)ONCc1ccccc1", "anion": "[CH2-]C(=O)ONCc1ccccc1", "electron_affinity_kj_per_mol": 207}
{"radical": "[CH2]C(=O)C1CCCC1=O", "anion": "[CH2-]C(=O)C1CCCC1=O", "electron_affinity_kj_per_mol": 208}
{"radical": "[CH2]C(=O)Nc1cnc(Cc2ccccc2)cn1", "anion": "[CH2-]C(=O)Nc1cnc(Cc2ccccc2)cn1", "electron_affinity_kj_per_mol": 215}
{"radical": "[CH2]S(=O)(=O)N1CCC(N)C1", "anion": "[CH2-]S(=O)(=O)N1CCC(N)C1", "electron_affinity_kj_per_mol": 222}
{"radical": "C#CCCOC(=O)OCC[O]", "anion": "C#CCCOC(=O)OCC[O-]", "electron_affinity_kj_per_mol": 239}
{"radical": "CC(=O)[C]1CCCC1=O", "anion": "CC(=O)[C-]1CCCC1=O", "electron_affinity_kj_per_mol": 255}
{"radical": "C=CC[N]C(=O)c1cccc(OC)c1", "anion": "C=CC[N-]C(=O)c1cccc(OC)c1", "electron_affinity_kj_per_mol": 290}
{"radical": "CC(=O)[N]c1cnc(Cc2ccccc2)cn1", "anion": "CC(=O)[N-]c1cnc(Cc2ccccc2)cn1", "electron_affinity_kj_per_mol": 302}
{"radical": "CC(C)(C)C(N)C(=O)[N]CC1CO1", "anion": "CC(C)(C)C(N)C(=O)[N-]CC1CO1", "electron_affinity_kj_per_mol": 305}
{"radical": "[C]#CC1CN(SC)CCO1", "anion": "[C-]#CC1CN(SC)CCO1", "electron_affinity_kj_per_mol": 313}
{"radical": "CC([N]C(=O)c1ccccc1)C(F)(F)F", "anion": "CC([N-]C(=O)c1ccccc1)C(F)(F)F", "electron_affinity_kj_per_mol": 331}
{"radical": "[C]#CCCOC(=O)OCCO", "anion": "[C-]#CCCOC(=O)OCCO", "electron_affinity_kj_per_mol": 355}